Computed heats of reaction (isolated molecules, 298.15 K, ±0.6 kcal/mol):

reaction                                                          type                                                 reaction enthalpy (kcal/mol)
CSc1ccc(C)nc1 + ClCl -> CSc1ccc(CCl)nc1 + Cl                      chlorination of a saturated carbon                   -26.7
CSc1ccc(F)cn1 + ClCl -> Fc1ccc(SCCl)nc1 + Cl                      chlorination of a saturated carbon                   -26.0
CSc1ccc(F)cn1 + ClCl -> CSc1ccc(F)c(Cl)n1 + Cl                    chlorination of the aromatic ring                    -28.8
CSc1ccc(F)cn1 + OO -> CS(=O)c1ccc(F)cn1 + O                       oxidation of the sulfur atom with hydrogen peroxide  -49.2
CSc1ccc(F)cn1 + ClCl -> CSc1cc(Cl)c(F)cn1 + Cl                    chlorination of the aromatic ring                    -26.6
CSc1ccc(N)cn1 + OO -> CS(=O)c1ccc(N)cn1 + O                       oxidation of the sulfur atom with hydrogen peroxide  -50.6
CSc1ccc(N)cn1 + ClCl -> Nc1ccc(SCCl)nc1 + Cl                      chlorination of a saturated carbon                   -26.7
CSc1ccc(N)cn1 + O[N+](=O)[O-] -> CSc1cc([N+](=O)[O-])c(N)cn1 + O  nitration of the aromatic ring with nitric acid      -29.5
CSc1ccc(N)cn1 + ClCl -> CSc1ccc(N)c(Cl)n1 + Cl                    chlorination of the aromatic ring                    -32.5
CSc1ccc(N)nc1 + O[N+](=O)[O-] -> CSc1cnc(N)c([N+](=O)[O-])c1 + O  nitration of the aromatic ring with nitric acid      -30.9
CSc1ccc(N)nc1 + ClCl -> Nc1ccc(SCCl)cn1 + Cl                      chlorination of a saturated carbon                   -27.5
CSc1ccc(N)nc1 + O[N+](=O)[O-] -> CSc1cnc(N)cc1[N+](=O)[O-] + O    nitration of the aromatic ring with nitric acid      -25.4
CSc1ccc(N)nc1 + ClCl -> CSc1ccc(N)nc1Cl + Cl                      chlorination of the aromatic ring                    -30.3
Cc1ccc(Br)nc1 + O[N+](=O)[O-] -> Cc1cnc(Br)c([N+](=O)[O-])c1 + O  nitration of the aromatic ring with nitric acid      -22.0
Cc1ccc(Br)nc1 + ClCl -> Cc1cnc(Br)cc1Cl + Cl                      chlorination of the aromatic ring                    -29.7
Cc1ccc(Br)nc1 + Cl -> Cc1ccc(Cl)nc1 + Br                          exchange of bromine for chlorine                     0.6
Cc1ccc(Br)nc1 + ClCl -> ClCc1ccc(Br)nc1 + Cl                      chlorination of a saturated carbon                   -26.3